Reaction enthalpies from bond strengths, calculated (isolated molecules, 298.15 K, bond dissociation enthalpies in kcal/mol, ±0.4 kcal/mol):

FC(F)(F)OCBr + Br (hydrogen bromide) → BrBr (bromine) + COC(F)(F)F; broken Br-C in FC(F)(F)OCBr 67.2, Br-H in Br (hydrogen bromide) 87.2; formed Br-Br in BrBr (bromine) 46.0, C-H in COC(F)(F)F 100.8; ΔH 154.4 - 146.8 = 7.6 kcal/mol

FC(F)CBr + OO (hydrogen peroxide) → OCBr + OC(F)F; broken C-C in FC(F)CBr 92.7, O-O in OO (hydrogen peroxide) 50.1; formed C-O in OCBr 95.0, C-O in OC(F)F 111.9; ΔH 142.8 - 206.9 = -64.1 kcal/mol

Fc1ccc(CBr)cc1 + F (hydrogen fluoride) → Fc1ccc(F)cc1 + CBr (bromomethane); broken C-C in Fc1ccc(CBr)cc1 103.2, F-H in F (hydrogen fluoride) 136.3; formed C-F in Fc1ccc(F)cc1 126.3, C-H in CBr (bromomethane) 100.6; ΔH 239.5 - 226.9 = 12.6 kcal/mol

[SiH3]CBr + Cl (hydrogen chloride) → Cl[SiH2]CBr + [H][H] (hydrogen); broken Si-H in [SiH3]CBr 91.8, Cl-H in Cl (hydrogen chloride) 103.0; formed Si-Cl in Cl[SiH2]CBr 112.1, H-H in [H][H] (hydrogen) 104.1; ΔH 194.8 - 216.2 = -21.4 kcal/mol